Bond dissociation enthalpies (computed, gas phase, 298.15 K, some bonds left out, ±2 kJ/mol)

O=C(OCCc1ccccc1)C(O)F:

bond: radicals formed | bond dissociation enthalpy (kJ/mol)
C-O: O=[C]C(O)F + [O]CCc1ccccc1 | 429.4
C-C: [CH2]OC(=O)C(O)F + benzyl radical ([CH2]c1ccccc1) | 330.8
C-C: [CH2]COC(=O)C(O)F + phenyl radical ([c]1ccccc1) | 435.5
C-C: O=[C]OCCc1ccccc1 + O[CH]F | 379.4
C-O: O=C([CH]F)OCCc1ccccc1 + hydroxyl radical ([OH]) | 409.7
C-F: O=C([CH]O)OCCc1ccccc1 + fluorine atom ([F]) | 428.9
C-H: O=C(O[CH]Cc1ccccc1)C(O)F + hydrogen atom ([H]) | 415.8
C-H: O=C(OC[CH]c1ccccc1)C(O)F + hydrogen atom ([H]) | 375.4
C-H: O=C(OCCc1[c]cccc1)C(O)F + hydrogen atom ([H]) | 472.9
C-H: O=C(OCCc1c[c]ccc1)C(O)F + hydrogen atom ([H]) | 472.0
C-H: O=C(OCCc1cc[c]cc1)C(O)F + hydrogen atom ([H]) | 472.5
C-H: O=C(OCCc1ccccc1)[C](O)F + hydrogen atom ([H]) | 382.8
O-H: [O]C(F)C(=O)OCCc1ccccc1 + hydrogen atom ([H]) | 454.8

CC(C)(C)CNC(=O)OCCN:

C-C: methyl radical ([CH3]) + C[C](C)CNC(=O)OCCN | 369.5
C-C: tert-butyl radical (C[C](C)C) + [CH2]NC(=O)OCCN | 342.8
C-N: [CH2]C(C)(C)C + [NH]C(=O)OCCN | 408.2
C-N: CC(C)(C)C[NH] + NCCO[C]=O | 423.9
C-O: CC(C)(C)CN[C]=O + NCC[O] | 414.3
C-O: CC(C)(C)CNC([O])=O + [CH2]CN | 375.7
C-C: [CH2]OC(=O)NCC(C)(C)C + [CH2]N | 344.9
C-N: [CH2]COC(=O)NCC(C)(C)C + amino radical ([NH2]) | 363.4
C-H: [CH2]C(C)(C)CNC(=O)OCCN + hydrogen atom ([H]) | 428.4
C-H: CC(C)(C)[CH]NC(=O)OCCN + hydrogen atom ([H]) | 397.9
N-H: CC(C)(C)C[N]C(=O)OCCN + hydrogen atom ([H]) | 447.4
C-H: CC(C)(C)CNC(=O)O[CH]CN + hydrogen atom ([H]) | 410.4
C-H: CC(C)(C)CNC(=O)OC[CH]N + hydrogen atom ([H]) | 370.8
N-H: CC(C)(C)CNC(=O)OCC[NH] + hydrogen atom ([H]) | 419.7

O=C(O)C1CCCC(C(F)(F)F)N1:

C-O: O=[C]C1CCCC(C(F)(F)F)N1 + hydroxyl radical ([OH]) | 453.3
C-C: O=[C]O + FC(F)(F)C1CCC[CH]N1 | 355.8
C-C: O=C(O)C1CCC[CH]N1 + F[C](F)F | 389.5
C-F: O=C(O)C1CCCC([C](F)F)N1 + fluorine atom ([F]) | 536.2
C-H: O=C(O)C1[CH]CCC(C(F)(F)F)N1 + hydrogen atom ([H]) | 421.7
C-H: O=C(O)C1C[CH]CC(C(F)(F)F)N1 + hydrogen atom ([H]) | 417.2
C-H: O=C(O)C1CC[CH]C(C(F)(F)F)N1 + hydrogen atom ([H]) | 423.0
C-H: O=C(O)C1CCC[C](C(F)(F)F)N1 + hydrogen atom ([H]) | 380.8
N-H: O=C(O)C1CCCC(C(F)(F)F)[N]1 + hydrogen atom ([H]) | 401.6